# Bond strengths (computed, isolated molecules, 298.15 K, some bonds left out, ±0.5 kcal/mol)

## FC1CCN(F)CC1

bond: radicals formed, bond dissociation enthalpy (kcal/mol)
C-F: [F] + FN1CC[CH]CC1, 115.1
F-N: FC1CC[N]CC1 + [F], 72.0
C-H: F[C]1CCN(F)CC1 + [H], 99.3
C-H: FC1[CH]CN(F)CC1 + [H], 101.7

## O=Cc1nonc1O

C-C: [CH]=O + Oc1[c]non1, 104.4
C-O: O=Cc1[c]non1 + [OH], 120.9
C-H: O=[C]c1nonc1O + [H], 95.2
O-H: [O]c1nonc1C=O + [H], 98.7

## C#CCC#CCC(N)=O

C-C: [C]#C + [CH2]C#CCC(N)=O, 111.4
C-C: C#C[CH2] + [C]#CCC(N)=O, 111.6
C-C: [C]#CCC#C + [CH2]C(N)=O, 122.9
C-C: C#CCC#C[CH2] + N[C]=O, 77.3
C-N: C#CCC#CC[C]=O + [NH2], 101.8
C-H: [C]#CCC#CCC(N)=O + [H], 133.7
C-H: C#C[CH]C#CCC(N)=O + [H], 80.9
C-H: C#CCC#C[CH]C(N)=O + [H], 86.4
N-H: C#CCC#CCC([NH])=O + [H], 115.1

## CN1CCC(CO)C1

C-N: [CH3] + OCC1CC[N]C1, 80.2
C-C: CN1C[CH]CC1 + [CH2]O, 87.0
C-O: [CH2]C1CCN(C)C1 + [OH], 97.1
C-H: [CH2]N1CCC(CO)C1 + [H], 94.2
C-H: CN1[CH]CC(CO)C1 + [H], 92.4
C-H: CN1C[CH]C(CO)C1 + [H], 98.4
C-H: CN1CC[C](CO)C1 + [H], 99.4
C-H: CN1CCC([CH]O)C1 + [H], 93.5
O-H: CN1CCC(C[O])C1 + [H], 106.5
C-H: CN1[CH]C(CO)CC1 + [H], 92.6

## C#CCC#CCC#N

C-C: [C]#C + [CH2]C#CCC#N, 111.2
C-C: C#C[CH2] + [C]#CCC#N, 111.9
C-C: [C]#CCC#C + [CH2]C#N, 114.4
C-C: C#CCC#C[CH2] + [C]#N, 105.6
C-H: [C]#CCC#CCC#N + [H], 133.8
C-H: C#C[CH]C#CCC#N + [H], 81.1
C-H: C#CCC#C[CH]C#N + [H], 83.5

## C=CCC1=CC1C=O

C-C: [CH]=C + [CH2]C1=CC1C=O, 86.1
C-C: [CH2]C=C + O=CC1[C]=C1, 88.2
C-C: C=CCC1=C[CH]1 + [CH]=O, 87.3
C-H: [CH]=CCC1=CC1C=O + [H], 111.4
C-H: C=[C]CC1=CC1C=O + [H], 109.1
C-H: C=C[CH]C1=CC1C=O + [H], 75.4
C-H: C=CCC1=[C]C1C=O + [H], 109.2
C-H: C=CCC1=C[C]1C=O + [H], 91.6
C-H: C=CCC1=CC1[C]=O + [H], 89.8

## COC1CCN(C=O)C1

C-O: [CH3] + [O]C1CCN(C=O)C1, 84.5
C-O: C[O] + O=CN1C[CH]CC1, 86.0
C-N: COC1CC[N]C1 + [CH]=O, 93.1
C-H: [CH2]OC1CCN(C=O)C1 + [H], 96.1
C-H: CO[C]1CCN(C=O)C1 + [H], 96.2
C-H: COC1[CH]CN(C=O)C1 + [H], 100.7
C-H: COC1C[CH]N(C=O)C1 + [H], 92.2
C-H: COC1CCN([C]=O)C1 + [H], 94.0
C-H: COC1[CH]N(C=O)CC1 + [H], 91.0